## Computed enthalpies of isomers (gas phase, 298.15 K)

### C4H8N2O3 (±0.19 kcal/mol)

isomer,relative enthalpy (kcal/mol)
NCC(=O)O/N=C/CO,0.0
NCC(=O)O/N=C\CO,1.4

### C15H17N3O2 (±0.9 kcal/mol)

isomer,relative enthalpy (kcal/mol)
CC(=O)c1ccccc1[C@@H](O)CN(C)c1ccncn1,0.0
CN(C)c1cc(C(N)=O)c(OCc2ccccc2)cn1,0.6
Cc1cccc(/C=N\[C@@H]2CCCCN2C#N)c1C(=O)O,4.7
O=C(Nc1ccnc2ccoc12)N[C@@H]1CCC[C@@H]2C[C@@H]21,6.9
C=C[C@@](C)(OCc1ccnc(C)n1)c1ccnc(O)c1,13.2
c1cc(CO[C@@H]2CCc3cnccc3CCO2)ncn1,18.5
OCc1nc2c(nc1[C@@H](O)CCc1ccccc1)NC2,34.6
O=C(OC1CNC1)[C@@H]1CCC[C@@H]1C#Cc1cccnn1,78.4

### C7H8O3 (±0.5 kcal/mol)

isomer,relative enthalpy (kcal/mol)
C=C/C=C(/C=O)OC(C)=O,0.0
COC(=O)C=C=CCC=O,19.7
C#CCC(=O)[C@@H](O)[C@H]1CO1,51.9

### C13H26N2 (±0.2 kcal/mol)

isomer,relative enthalpy (kcal/mol)
CC(C)(C)[C@@H]1CNCC[C@H]2CCNC[C@H]21,0.0
CC(C)(C)[C@@H]1CNCC[C@@H]2CCNC[C@H]21,3.2
CC(C)(C)[C@@H]1CNCC[C@H]2CCNC[C@@H]21,4.0
CC(C)(C)[C@@H]1CNCC[C@@H]2CCNC[C@@H]21,4.2